Calculated positions (Å), relaxed positions (Å), forces (eV/Å, ±0.009) and work on the way back, half of force times distance (eV), a distorted molecule. Atoms in the order of the SMILES, hydrogens last

**C#CC1=CCC[C@@H]1[SiH3]**

atom x y z x0 y0 z0 Fx Fy Fz work
C1 1.462 2.183 2.183 1.458 2.271 2.082 -0.072 -1.002 1.517 -0.121
C2 0.998 1.385 1.525 1.002 1.300 1.526 -2.137 -3.888 -2.744 0.160
C3 0.557 0.303 0.949 0.419 0.193 0.848 -1.731 -9.578 -3.749 0.836
C4 0.986 -1.155 1.061 0.850 -1.077 0.891 -2.483 5.103 -3.820 0.693
C5 0.017 -1.823 -0.153 0.024 -1.966 0.006 7.522 -8.714 6.329 1.153
C6 -1.164 -1.223 -0.252 -1.228 -1.113 -0.266 -6.269 5.913 -5.740 0.566
C7 -0.837 0.283 -0.263 -0.762 0.351 -0.087 1.874 0.582 4.960 0.527
Si8 -0.058 1.109 -1.668 -0.230 1.134 -1.715 -3.882 2.979 -1.284 0.401
H9 1.806 2.964 2.464 1.870 3.114 2.579 4.120 8.956 3.858 1.025
H10 1.999 -1.526 1.353 1.710 -1.409 1.451 -1.277 0.291 0.054 0.204
H11 0.667 -2.199 -0.968 0.567 -2.186 -0.918 -0.764 0.590 0.238 0.048
H12 -0.288 -2.839 0.568 -0.218 -2.923 0.468 1.198 1.588 -2.457 0.098
H13 -1.939 -1.394 0.422 -1.985 -1.337 0.487 -0.710 -0.546 1.567 0.052
H14 -1.771 -1.375 -1.326 -1.667 -1.312 -1.243 1.696 -0.068 2.347 0.183
H15 -1.412 0.815 0.511 -1.538 0.976 0.360 -0.704 0.367 -1.287 0.171
H16 -1.535 1.451 -2.676 -1.405 1.285 -2.599 2.515 -0.608 1.148 0.258
H17 0.462 2.519 -1.377 0.388 2.456 -1.498 -0.064 -1.050 -0.060 0.039
H18 0.844 0.225 -2.257 0.746 0.240 -2.372 1.170 -0.917 -0.878 -0.014

Sum of the work: 6.279 eV. Energy above the relaxed shape: 6.803 eV